Enthalpies of isomers of C13H21N7O2 (computed, isolated molecules, 298.15 K, ±1.3 kJ/mol):

| isomer | relative enthalpy (kJ/mol) |
| --- | --- |
| CN[C@]1(C(=O)OC)[C@H](C)[C@H](NN)[C@H]1/N=N\c1ccc(C)nn1 | 30.7 |
| CN[C@]1(C(=O)OC)[C@@H](/N=N\c2ccc(C)nn2)[C@H](NN)[C@H]1C | 18.4 |
| CN[C@]1(C(=O)OC)[C@H](C)[C@H](NN)[C@H]1/N=N/c1ccc(C)nn1 | 0.5 |
| CN[C@]1(C(=O)OC)[C@H](C)[C@@H](NN)[C@H]1/N=N/c1ccc(C)nn1 | 0.0 |